Enthalpies of isomers, computed (isolated molecules, 298.15 K, from a machine-learned potential, ±0.2 kcal/mol)

C9H9FO:

isomer,enthalpy above the lowest of these (kcal/mol)
Cc1ccc([C@@H]2O[C@H]2F)cc1,0.0
Cc1ccc([C@@H]2O[C@@H]2F)cc1,0.9

C6H10O2:

isomer,enthalpy above the lowest of these (kcal/mol)
CO/C=C/C[C@@H]1CO1,0.0
CO/C=C\C[C@@H]1CO1,1.4